Geometry and vibrations (computed, isolated molecules, Å, at the energy minimum)

CC(=O)N[C@@H]1C[C@@H](C=O)CO1, C7H11NO3:

Harmonic vibrations (cm^-1): 38, 48, 78, 93, 116, 162, 188, 280, 351, 368, 431, 468, 506, 581, 633, 694, 718, 753, 842, 849, 916, 952, 962, 978, 997, 1021, 1060, 1091, 1119, 1128, 1149, 1221, 1242, 1255, 1290, 1324, 1349, 1382, 1388, 1404, 1414, 1422, 1479, 1480, 1496, 1520, 1556, 1754, 1779, 2920, 3058, 3058, 3074, 3088, 3103, 3114, 3137, 3158, 3165, 3653
Zero-point energy: 477.6 kJ/mol
Entropy at 298.15 K (vibrations below 60 cm^-1 counted as 60): 438.8 J/(mol K)
Rotational constants (GHz): 2.912, 0.642, 0.611

22
CC(=O)N[C@@H]1C[C@@H](C=O)CO1
C -0.08 -1.96 2.95
C 0.18 -1.10 1.74
O 1.19 -0.43 1.64
N -0.80 -1.12 0.79
C -0.82 -0.22 -0.35
C 0.41 -0.33 -1.25
C 0.75 1.12 -1.56
C -0.02 1.66 -2.74
O -0.82 1.03 -3.38
C 0.27 1.83 -0.29
O -0.93 1.14 0.05
H 0.84 -2.48 3.21
H -0.88 -2.69 2.79
H -0.34 -1.32 3.78
H -1.66 -1.57 1.03
H -1.73 -0.46 -0.89
H 0.17 -0.89 -2.15
H 1.23 -0.81 -0.72
H 1.82 1.29 -1.73
H 0.19 2.72 -2.98
H 0.01 2.87 -0.45
H 1.01 1.73 0.50

CC(=O)N[C@@H]1C[C@@H](Cl)CO1, C6H10ClNO2:

Harmonic vibrations (cm^-1): 35, 55, 84, 111, 162, 181, 293, 358, 387, 433, 475, 506, 624, 646, 679, 725, 777, 850, 902, 948, 964, 981, 1017, 1059, 1071, 1092, 1127, 1145, 1219, 1238, 1278, 1289, 1299, 1326, 1359, 1396, 1405, 1417, 1477, 1480, 1496, 1508, 1554, 1755, 3049, 3058, 3078, 3098, 3138, 3140, 3144, 3158, 3158, 3650
Zero-point energy: 429.8 kJ/mol
Entropy at 298.15 K (vibrations below 60 cm^-1 counted as 60): 421.9 J/(mol K)
Rotational constants (GHz): 3.315, 0.589, 0.575

20
CC(=O)N[C@@H]1C[C@@H](Cl)CO1
C 2.75 -0.11 -1.62
C 1.56 -0.18 -0.71
O 1.48 -1.00 0.19
N 0.58 0.74 -0.96
C -0.72 0.69 -0.33
C -0.66 0.81 1.21
C -1.71 -0.19 1.67
Cl -3.34 0.57 1.70
C -1.63 -1.24 0.58
O -1.42 -0.51 -0.62
H 2.80 0.81 -2.20
H 2.71 -0.95 -2.31
H 3.66 -0.22 -1.03
H 0.64 1.25 -1.82
H -1.29 1.51 -0.76
H 0.31 0.49 1.56
H -0.86 1.82 1.54
H -1.53 -0.58 2.66
H -0.78 -1.90 0.78
H -2.55 -1.81 0.47

CC(=O)N[C@@H]1C[C@H](Cl)CO1, C6H10ClNO2:

Harmonic vibrations (cm^-1): 23, 38, 58, 90, 147, 192, 308, 324, 352, 391, 421, 487, 604, 633, 654, 743, 808, 857, 924, 956, 982, 1008, 1018, 1027, 1061, 1086, 1133, 1142, 1233, 1238, 1252, 1269, 1300, 1332, 1333, 1394, 1404, 1424, 1480, 1481, 1491, 1518, 1542, 1734, 3015, 3060, 3066, 3098, 3134, 3144, 3144, 3151, 3158, 3652
Zero-point energy: 427.7 kJ/mol
Entropy at 298.15 K (vibrations below 60 cm^-1 counted as 60): 430.0 J/(mol K)
Rotational constants (GHz): 1.890, 0.748, 0.648

20
CC(=O)N[C@@H]1C[C@H](Cl)CO1
C 1.98 0.31 2.57
C 0.98 0.88 1.59
O 0.26 1.83 1.87
N 0.92 0.27 0.39
C -0.05 0.69 -0.60
C -1.47 0.18 -0.35
C -1.55 -1.05 -1.24
Cl -0.83 -2.49 -0.43
C -0.69 -0.62 -2.41
O 0.37 0.14 -1.84
H 2.58 -0.49 2.15
H 2.63 1.12 2.90
H 1.44 -0.05 3.44
H 1.40 -0.59 0.21
H -0.02 1.78 -0.64
H -2.19 0.91 -0.72
H -1.66 -0.01 0.70
H -2.56 -1.34 -1.53
H -1.28 -0.00 -3.09
H -0.25 -1.45 -2.96

CC(=O)N[C@@H]1C[C@@H](O)CO1, C6H11NO3:

Harmonic vibrations (cm^-1): 33, 57, 89, 114, 189, 190, 285, 313, 396, 412, 450, 474, 505, 631, 687, 718, 787, 848, 884, 904, 952, 976, 997, 1020, 1059, 1079, 1106, 1137, 1154, 1216, 1225, 1270, 1288, 1317, 1337, 1370, 1394, 1404, 1414, 1431, 1476, 1480, 1496, 1507, 1554, 1754, 3052, 3058, 3065, 3070, 3083, 3136, 3138, 3149, 3156, 3650, 3844
Zero-point energy: 465.2 kJ/mol
Entropy at 298.15 K (vibrations below 60 cm^-1 counted as 60): 419.2 J/(mol K)
Rotational constants (GHz): 3.391, 0.787, 0.769

21
CC(=O)N[C@@H]1C[C@@H](O)CO1
C 3.33 0.38 -0.36
C 1.88 0.17 0.01
O 1.56 -0.31 1.08
N 0.97 0.56 -0.93
C -0.44 0.24 -0.84
C -1.12 0.81 0.41
C -2.05 -0.31 0.85
O -3.29 -0.30 0.15
C -1.28 -1.53 0.39
O -0.66 -1.15 -0.84
H 3.84 0.81 0.50
H 3.78 -0.59 -0.56
H 3.46 1.02 -1.23
H 1.33 0.77 -1.84
H -0.88 0.64 -1.76
H -0.38 1.01 1.18
H -1.66 1.73 0.18
H -2.21 -0.32 1.93
H -3.74 0.52 0.36
H -1.94 -2.37 0.19
H -0.52 -1.80 1.13

CC(=O)N[C@@H]1C[C@H](O)CO1, C6H11NO3:

Harmonic vibrations (cm^-1): 62, 87, 96, 141, 181, 212, 341, 396, 417, 430, 482, 515, 618, 636, 681, 720, 782, 832, 876, 886, 975, 994, 1015, 1025, 1061, 1068, 1113, 1133, 1168, 1227, 1246, 1276, 1297, 1324, 1342, 1366, 1384, 1406, 1424, 1478, 1486, 1488, 1497, 1510, 1568, 1753, 2994, 3025, 3057, 3078, 3095, 3134, 3142, 3149, 3165, 3653, 3663
Zero-point energy: 467.6 kJ/mol
Entropy at 298.15 K (vibrations below 60 cm^-1 counted as 60): 407.6 J/(mol K)
Rotational constants (GHz): 2.470, 1.008, 0.865

21
CC(=O)N[C@@H]1C[C@H](O)CO1
C 0.35 -1.97 -2.55
C -0.01 -1.04 -1.42
O -0.94 -0.25 -1.51
N 0.77 -1.15 -0.31
C 0.73 -0.22 0.80
C -0.64 -0.03 1.47
C -0.94 1.47 1.31
O -1.78 1.75 0.22
C 0.46 2.03 1.14
O 1.15 1.06 0.36
H -0.56 -2.26 -3.06
H 0.97 -1.42 -3.26
H 0.89 -2.85 -2.22
H 1.58 -1.73 -0.39
H 1.45 -0.61 1.52
H -1.42 -0.64 1.01
H -0.57 -0.30 2.52
H -1.42 1.88 2.20
H -1.52 1.16 -0.50
H 0.47 2.96 0.59
H 0.96 2.16 2.10